**Geometry (computed, gas phase, Å, at the energy minimum)**

22
C8H12O2
H 3.438 -1.582 -1.569
C -1.546 0.535 1.497
O 1.445 -1.558 -0.832
H -0.718 0.930 -2.917
H -0.855 1.970 -0.653
H 2.132 -1.198 -2.808
C -0.841 0.107 0.446
H -2.989 -0.354 2.802
O -1.369 0.135 3.877
C 2.454 -1.183 -1.775
H 1.327 1.728 -1.712
C 1.863 -0.192 -0.875
H -1.587 -1.367 2.450
H 2.440 0.106 -0.006
C -0.474 0.958 -0.698
H -0.514 -0.716 -2.142
C -1.911 -0.342 2.648
C 0.874 0.805 -1.371
C -0.361 0.351 -2.079
H -1.866 1.571 1.554
H -0.422 0.225 3.754
H -0.521 -0.929 0.408
SMILES: OC/C=C/[C@@H]1C[C@@H]1[C@@H]1CO1

22
C8H12O2
H -2.013 -2.218 0.975
C 1.414 -0.422 0.889
H -1.350 3.021 -1.557
C 0.481 -1.320 0.124
C 0.254 2.056 -0.539
H 0.773 -3.471 0.411
O -0.247 -2.661 2.070
C 0.121 -2.649 0.690
C -0.039 -0.062 0.771
H 0.573 -1.297 -0.955
C -1.246 -2.974 1.093
H 1.747 -0.773 1.854
H -0.080 4.116 -1.004
H -0.623 -0.240 1.665
H -1.555 1.041 -0.350
C -0.502 1.055 -0.082
H 0.310 2.266 -3.068
H 2.135 0.149 0.325
C -0.269 3.133 -1.432
H -1.581 -4.003 1.099
O 0.390 3.146 -2.694
H 1.306 2.108 -0.284
SMILES: OC/C=C/[C@@H]1C[C@H]1[C@@H]1CO1

24
C8H14O2
C -0.756 -0.418 0.163
H -0.484 -0.513 -2.008
H -3.111 -2.610 1.423
H 1.374 1.243 -2.107
H -2.990 0.186 1.301
H -1.010 1.790 -0.042
H -2.213 -1.716 -0.707
H 3.072 2.642 0.661
H 2.011 -0.126 0.551
C 3.502 1.127 -0.473
C -0.176 0.049 -1.134
C -1.610 -1.659 0.203
C 2.163 0.479 -0.336
C -1.285 0.842 -0.481
O 3.785 2.002 0.615
H -2.265 0.804 -0.935
C -2.530 -1.689 1.411
H -0.136 -0.264 1.039
H -0.971 -2.546 0.227
C 1.181 0.635 -1.226
H 4.295 0.381 -0.448
H -1.934 -1.661 2.329
O -3.478 -0.634 1.403
H 3.566 1.656 -1.428
SMILES: OC/C=C/[C@@H]1C[C@H]1CCO

24
C8H14O2
H -1.164 -0.923 0.686
C -0.387 1.904 1.215
H -1.819 2.983 -0.078
H 1.271 -1.052 1.895
C -1.306 -1.271 -1.476
H 0.316 -2.946 0.494
C 1.717 -1.394 0.954
H 2.450 -2.161 1.206
C -0.550 -1.122 -0.184
O 1.018 2.024 0.960
C -1.217 2.084 -0.022
H -0.934 -1.987 -2.193
C -0.494 -0.028 -1.217
H 1.117 -2.241 -0.903
H -0.512 0.910 1.639
H -2.381 -1.165 -1.445
H 0.442 0.039 -1.760
H -0.681 2.632 1.973
H -1.832 1.542 -1.926
O 2.424 -0.345 0.324
H 1.948 0.480 0.484
C -1.228 1.254 -1.072
C 0.650 -2.001 0.056
H 1.152 2.783 0.389
SMILES: OC/C=C\[C@@H]1C[C@H]1CCO

30
C13H16O
H 0.823 3.533 -0.502
H -1.187 -4.092 -0.710
C -1.053 0.921 1.958
C -0.111 -0.419 -1.399
O 0.632 -0.880 1.937
C 1.404 1.404 -0.618
H 1.153 -3.576 -1.338
C -1.816 -2.040 -0.812
H 2.543 3.214 0.009
H 1.729 1.400 1.551
C -1.427 -0.726 -1.054
C -0.890 -3.072 -0.908
C 1.550 2.818 -0.142
C 0.425 -2.781 -1.260
C -0.586 -0.409 2.472
H -2.083 1.152 2.213
H 0.507 -1.017 0.993
C 0.808 -1.467 -1.505
H -2.841 -2.256 -0.542
H -0.530 1.670 -1.498
H 1.834 -1.253 -1.775
H -0.439 -0.352 3.553
H 0.708 1.137 -2.623
H -0.932 2.712 0.937
C 0.331 1.009 -1.605
H -2.148 0.075 -0.962
C 1.038 1.764 0.807
C -0.383 1.823 1.233
H -1.387 -1.138 2.303
H 2.327 0.845 -0.713
SMILES: OC/C=C\[C@@H]1C[C@@H]1Cc1ccccc1

30
C13H16O
C -1.068 1.278 -1.849
C -1.399 0.198 -2.567
C -0.024 1.923 0.399
H -0.605 2.114 -2.364
C -1.976 -1.066 -2.008
H -0.863 -1.213 1.446
C 2.343 -0.146 1.323
H 2.694 -3.440 0.601
C -1.214 1.437 -0.393
H 2.937 0.751 1.447
C 0.212 -1.245 1.319
H -0.654 1.093 2.260
C 0.280 1.245 1.715
C 2.967 -1.350 1.012
H 0.847 2.172 -0.194
H 4.042 -1.385 0.897
H -1.820 0.700 0.114
H -2.737 -1.464 -2.676
H -1.182 0.196 -3.628
C 2.212 -2.505 0.847
H 0.234 -3.344 0.879
H -1.128 3.661 -0.432
C 0.831 -2.452 1.005
C 0.959 -0.077 1.477
O -0.996 -2.096 -1.902
H -2.448 -0.888 -1.039
H -0.287 -1.763 -1.344
H 0.913 1.888 2.330
H -1.855 2.966 1.089
C -1.214 2.813 0.233
SMILES: OC/C=C\[C@@H]1C[C@H]1Cc1ccccc1